Conformers, calculated (isolated molecules, atoms numbered as in the SMILES, hydrogens last, ±0.4 kJ/mol)

**C/C(=C\CN)Oc1ccccc1**

conformer: shape | relative energy (kJ/mol)
1: C2-C3-C4-N5 -111°; C3-C4-N5-H19 55°; C1-C2-O6-C7 -69°; C2-O6-C7-C8 159° | 0.00
2: C2-C3-C4-N5 118°; C3-C4-N5-H19 -54°; C1-C2-O6-C7 -68°; C2-O6-C7-C8 158° | 0.37
3: C2-C3-C4-N5 -123°; C3-C4-N5-H19 66°; C1-C2-O6-C7 68°; C2-O6-C7-C8 -157° | 0.92
4: C2-C3-C4-N5 -117°; C3-C4-N5-H19 64°; C1-C2-O6-C7 -70°; C2-O6-C7-C8 -23° | 0.97

**C/C(=C/CN)c1ccc(N)cc1**

1: C2-C3-C4-N5 -133°; C3-C4-N5-H19 65°; C1-C2-C6-C7 -51°; C8-C9-N10-H23 157° | 0.00
2: C2-C3-C4-N5 100°; C3-C4-N5-H19 52°; C1-C2-C6-C7 -43°; C8-C9-N10-H23 157° | 0.25
3: C2-C3-C4-N5 -127°; C3-C4-N5-H19 55°; C1-C2-C6-C7 128°; C8-C9-N10-H23 27° | 0.29
4: C2-C3-C4-N5 113°; C3-C4-N5-H19 -54°; C1-C2-C6-C7 -55°; C8-C9-N10-H23 -156° | 1.33

**C/C(=C/CO)CN**

1: C2-C3-C4-O5 -78°; C3-C4-O5-H14 58°; C1-C2-C6-N7 -108°; C2-C6-N7-H17 60°; hydrogen bond O5-H···N7 2.00 Å | 0.00
2: C2-C3-C4-O5 -9°; C3-C4-O5-H14 55°; C1-C2-C6-N7 123°; C2-C6-N7-H17 -172°; hydrogen bond O5-H···N7 1.87 Å | 1.80
3: C2-C3-C4-O5 115°; C3-C4-O5-H14 -50°; C1-C2-C6-N7 -69°; C2-C6-N7-H17 174° | 8.61
4: C2-C3-C4-O5 -71°; C3-C4-O5-H14 -56°; C1-C2-C6-N7 -88°; C2-C6-N7-H17 -60° | 10.40
5: C2-C3-C4-O5 -79°; C3-C4-O5-H14 -45°; C1-C2-C6-N7 66°; C2-C6-N7-H17 -175° | 11.83

**C/C(=C\CO)CN**

1: C2-C3-C4-O5 -118°; C3-C4-O5-H14 55°; C1-C2-C6-N7 64°; C2-C6-N7-H17 71° | 0.00
2: C2-C3-C4-O5 -115°; C3-C4-O5-H14 54°; C1-C2-C6-N7 -179°; C2-C6-N7-H17 -59° | 0.44
3: C2-C3-C4-O5 -118°; C3-C4-O5-H14 49°; C1-C2-C6-N7 -174°; C2-C6-N7-H17 69° | 2.59
4: C2-C3-C4-O5 -131°; C3-C4-O5-H14 -172°; C1-C2-C6-N7 179°; C2-C6-N7-H17 -58° | 4.59
5: C2-C3-C4-O5 -133°; C3-C4-O5-H14 -174°; C1-C2-C6-N7 -63°; C2-C6-N7-H17 173° | 5.10

**C/C(=C\CO)N(C)C**

1: C2-C3-C4-O5 -106°; C3-C4-O5-H15 43°; C1-C2-N6-C7 180° | 0.00
2: C2-C3-C4-O5 109°; C3-C4-O5-H15 -45°; C1-C2-N6-C7 -179° | 1.08
3: C2-C3-C4-O5 -89°; C3-C4-O5-H15 -172°; C1-C2-N6-C7 179° | 5.50

**C/C(=C/CO)Oc1ccccc1**

1: C2-C3-C4-O5 -105°; C3-C4-O5-H19 68°; C1-C2-O6-C7 -104°; C2-O6-C7-C8 -170° | 0.00
2: C2-C3-C4-O5 114°; C3-C4-O5-H19 -60°; C1-C2-O6-C7 -70°; C2-O6-C7-C8 158° | 0.20
3: C2-C3-C4-O5 110°; C3-C4-O5-H19 -59°; C1-C2-O6-C7 -68°; C2-O6-C7-C8 -25° | 0.25
4: C2-C3-C4-O5 -69°; C3-C4-O5-H19 60°; C1-C2-O6-C7 65°; C2-O6-C7-C8 29° | 1.17